Electron affinities of radicals, computed (isolated molecules, 298.15 K, from a machine-learned potential, ±1.9 kJ/mol)

radical: anion, electron affinity (kJ/mol)
C=CCC=C[CH]C=O: C=CCC=C[CH-]C=O, 179.9
[CH2]C(=O)OC=CCC=O: [CH2-]C(=O)OC=CCC=O, 235.4
CC(=O)OC=C[CH]C=O: CC(=O)OC=C[CH-]C=O, 195.9
CC(C)C=C[CH]C=O: CC(C)C=C[CH-]C=O, 174.5
CCC=C[CH]C=O: CCC=C[CH-]C=O, 174.4